# Isomers of C12H10F3N, calculated (gas phase, 298.15 K, ±1.1 kJ/mol)

isomer: enthalpy above the lowest of these (kJ/mol)
C#CC[N@]1C[C@H]1c1ccc(C(F)(F)F)cc1: 0.0
C#CC[N@]1C[C@@H]1c1ccc(C(F)(F)F)cc1: 17.3